Tautomeric equilibria, computed (isolated molecules, 298.15 K, ±0.2 to 0.6 kcal/mol)

tautomer A: tautomer B, ΔH (A to B) (kcal/mol), ΔG (A to B) (kcal/mol), B at equilibrium (%)
CPC=C(O)O: CPCC(=O)O, -20.3, -20.5, >99
CPN=C(C)O: CPNC(C)=O, -12.3, -12.4, >99
C=C(O)NPC: CPNC(C)=O, -23.3, -23.8, >99
CS(=O)PCC=C(O)O: CS(=O)PCCC(=O)O, -15.5, -16.7, >99
C=C(O)PCSC: CSCPC(C)=O, -10.3, -11.5, >99
NC(O)=CP: NC(=O)CP, -17.3, -18.4, >99
N=C(O)CP: NC(=O)CP, -11.4, -12.1, >99
N=C(O)CPC=O: NC(=O)CPC=O, -13.3, -13.9, >99
NC(O)=CPC=O: NC(=O)CPC=O, -19.1, -18.7, >99
N=C(O)PCC(=O)O: NC(=O)PCC(=O)O, -12.9, -12.8, >99
N=C(O)PC=C(O)O: NC(=O)PCC(=O)O, -32.8, -33.1, >99
NC(=O)PC=C(O)O: NC(=O)PCC(=O)O, -16.3, -16.7, >99
OC(O)=CCP: O=C(O)CCP, -25.3, -25.0, >99
OC(O)=CPCOC(F)(F)F: O=C(O)CPCOC(F)(F)F, -19.1, -19.6, >99
OC(O)=CPCOc1ccccc1: O=C(O)CPCOc1ccccc1, -17.6, -18.2, >99
O=[N+]([O-])PC=C(O)O: O=C(O)CP[N+](=O)[O-], -16.4, -17.3, >99
OC=CPC1CC1: O=CCPC1CC1, -7.2, -7.4, >99